Enthalpies of homolysis (calculated, gas phase, 298.15 K, ±0.02 eV):

O=C1CC(F)CCN1Cl

bond: radicals formed | enthalpy of homolysis (eV)
- C-F: O=C1C[CH]CCN1Cl + fluorine atom, [F] | 4.955
- C-H: O=C1CC(F)[CH]CN1Cl + hydrogen atom, [H] | 4.418
- C-H: O=C1C[C](F)CCN1Cl + hydrogen atom, [H] | 4.317
- C-H: O=C1[CH]C(F)CCN1Cl + hydrogen atom, [H] | 4.194
- C-H: O=C1CC(F)C[CH]N1Cl + hydrogen atom, [H] | 4.080
- Cl-N: O=C1CC(F)CC[N]1 + chlorine atom, [Cl] | 2.743

NCc1c[nH]c2cc(Br)ccc12

- C-H: NCc1[c][nH]c2cc(Br)ccc12 + hydrogen atom, [H] | 5.172
- C-H: NCc1c[nH]c2[c]c(Br)ccc12 + hydrogen atom, [H] | 4.970
- C-H: NCc1c[nH]c2cc(Br)[c]cc12 + hydrogen atom, [H] | 4.951
- C-H: NCc1c[nH]c2cc(Br)c[c]c12 + hydrogen atom, [H] | 4.896
- C-C: [CH2]N + Brc1ccc2[c]c[nH]c2c1 | 4.463
- N-H: [NH]Cc1c[nH]c2cc(Br)ccc12 + hydrogen atom, [H] | 4.360
- N-H: NCC1=C[N]c2cc(Br)ccc21 + hydrogen atom, [H] | 3.935
- C-Br: NCc1c[nH]c2c[c]ccc12 + bromine atom, [Br] | 3.583
- C-H: N[CH]c1c[nH]c2cc(Br)ccc12 + hydrogen atom, [H] | 3.558
- C-N: amino radical, [NH2] + [CH2]c1c[nH]c2cc(Br)ccc12 | 3.165

NCC(O)C(=O)OCCc1ccccc1

- C-H: NCC(O)C(=O)OCCc1cc[c]cc1 + hydrogen atom, [H] | 4.907
- C-H: NCC(O)C(=O)OCCc1c[c]ccc1 + hydrogen atom, [H] | 4.887
- C-H: NCC(O)C(=O)OCCc1[c]cccc1 + hydrogen atom, [H] | 4.877
- O-H: NCC([O])C(=O)OCCc1ccccc1 + hydrogen atom, [H] | 4.716
- C-C: [CH2]COC(=O)C(O)CN + phenyl radical, [c]1ccccc1 | 4.585
- C-O: NCC(O)[C]=O + [O]CCc1ccccc1 | 4.457
- N-H: [NH]CC(O)C(=O)OCCc1ccccc1 + hydrogen atom, [H] | 4.451
- C-H: NCC(O)C(=O)O[CH]Cc1ccccc1 + hydrogen atom, [H] | 4.293
- C-H: N[CH]C(O)C(=O)OCCc1ccccc1 + hydrogen atom, [H] | 4.073
- C-O: NC[CH]C(=O)OCCc1ccccc1 + hydroxyl radical, [OH] | 4.064
- C-O: NCC(O)C([O])=O + [CH2]Cc1ccccc1 | 3.993
- C-H: NCC(O)C(=O)OC[CH]c1ccccc1 + hydrogen atom, [H] | 3.968
- C-C: NC[CH]O + O=[C]OCCc1ccccc1 | 3.886
- C-N: amino radical, [NH2] + [CH2]C(O)C(=O)OCCc1ccccc1 | 3.870
- C-H: NC[C](O)C(=O)OCCc1ccccc1 + hydrogen atom, [H] | 3.667
- C-C: [CH2]OC(=O)C(O)CN + benzyl radical, [CH2]c1ccccc1 | 3.448
- C-C: [CH2]N + O=C([CH]O)OCCc1ccccc1 | 3.091

CC(C)(C)C(F)Cl

- C-F: CC(C)(C)[CH]Cl + fluorine atom, [F] | 4.875
- C-H: [CH2]C(C)(C)C(F)Cl + hydrogen atom, [H] | 4.458
- C-H: CC(C)(C)[C](F)Cl + hydrogen atom, [H] | 4.267
- C-C: tert-butyl radical, C[C](C)C + F[CH]Cl | 3.905
- C-Cl: CC(C)(C)[CH]F + chlorine atom, [Cl] | 3.748
- C-C: methyl radical, [CH3] + C[C](C)C(F)Cl | 3.741

O=Cc1[nH]nnc1CCO

- C-C: O=Cc1[c]nn[nH]1 + [CH2]CO | 4.955
- C-C: formyl radical, [CH]=O + OCCc1[c][nH]nn1 | 4.656
- N-H: O=CC1=C(CCO)N=N[N]1 + hydrogen atom, [H] | 4.633
- O-H: [O]CCc1nn[nH]c1C=O + hydrogen atom, [H] | 4.599
- C-O: [CH2]Cc1nn[nH]c1C=O + hydroxyl radical, [OH] | 4.187
- C-H: O=Cc1[nH]nnc1C[CH]O + hydrogen atom, [H] | 4.171
- C-H: O=[C]c1[nH]nnc1CCO + hydrogen atom, [H] | 3.993
- C-H: O=Cc1[nH]nnc1[CH]CO + hydrogen atom, [H] | 3.920
- C-C: [CH2]c1nn[nH]c1C=O + [CH2]O | 3.382

COC(O)C[Si](C)(C)C

- O-H: COC([O])C[Si](C)(C)C + hydrogen atom, [H] | 4.566
- C-H: [CH2][Si](C)(C)CC(O)OC + hydrogen atom, [H] | 4.367
- C-H: COC(O)[CH][Si](C)(C)C + hydrogen atom, [H] | 4.289
- C-O: CO[CH]C[Si](C)(C)C + hydroxyl radical, [OH] | 4.284
- C-H: [CH2]OC(O)C[Si](C)(C)C + hydrogen atom, [H] | 4.207
- C-H: CO[C](O)C[Si](C)(C)C + hydrogen atom, [H] | 4.157
- C-Si: [CH2]C(O)OC + C[Si](C)C | 4.020
- C-Si: COC(O)C[Si](C)C + methyl radical, [CH3] | 4.018
- C-O: methoxy radical, C[O] + C[Si](C)(C)C[CH]O | 3.932
- C-C: CO[CH]O + [CH2][Si](C)(C)C | 3.809
- C-O: methyl radical, [CH3] + C[Si](C)(C)CC([O])O | 3.631

COC(=O)CC(=O)CC(O)Oc1ccccc1

- C-H: COC(=O)CC(=O)CC(O)Oc1[c]cccc1 + hydrogen atom, [H] | 4.927
- C-H: COC(=O)CC(=O)CC(O)Oc1cc[c]cc1 + hydrogen atom, [H] | 4.923
- C-H: COC(=O)CC(=O)CC(O)Oc1c[c]ccc1 + hydrogen atom, [H] | 4.880
- O-H: COC(=O)CC(=O)CC([O])Oc1ccccc1 + hydrogen atom, [H] | 4.673
- C-O: COC(=O)CC(=O)CC([O])O + phenyl radical, [c]1ccccc1 | 4.416
- C-O: methoxy radical, C[O] + O=[C]CC(=O)CC(O)Oc1ccccc1 | 4.376
- C-O: COC(=O)CC(=O)C[CH]Oc1ccccc1 + hydroxyl radical, [OH] | 4.352
- C-H: [CH2]OC(=O)CC(=O)CC(O)Oc1ccccc1 + hydrogen atom, [H] | 4.339
- C-H: COC(=O)CC(=O)C[C](O)Oc1ccccc1 + hydrogen atom, [H] | 4.185
- C-H: COC(=O)CC(=O)[CH]C(O)Oc1ccccc1 + hydrogen atom, [H] | 4.145
- C-H: COC(=O)[CH]C(=O)CC(O)Oc1ccccc1 + hydrogen atom, [H] | 4.072
- C-O: methyl radical, [CH3] + [O]C(=O)CC(=O)CC(O)Oc1ccccc1 | 3.853
- C-C: COC(=O)C[C]=O + [CH2]C(O)Oc1ccccc1 | 3.787
- C-C: CO[C]=O + [CH2]C(=O)CC(O)Oc1ccccc1 | 3.708
- C-C: [CH2]C(=O)CC(=O)OC + O[CH]Oc1ccccc1 | 3.688
- C-C: [CH2]C(=O)OC + O=[C]CC(O)Oc1ccccc1 | 3.462
- C-O: COC(=O)CC(=O)C[CH]O + phenoxy radical, [O]c1ccccc1 | 3.049

CS(=O)(=O)C1CCCCC1Cl

- C-H: [CH2]S(=O)(=O)C1CCCCC1Cl + hydrogen atom, [H] | 4.529
- C-H: CS(=O)(=O)C1CC[CH]CC1Cl + hydrogen atom, [H] | 4.319
- C-H: CS(=O)(=O)C1C[CH]CCC1Cl + hydrogen atom, [H] | 4.309
- C-H: CS(=O)(=O)C1CCC[CH]C1Cl + hydrogen atom, [H] | 4.278
- C-H: CS(=O)(=O)C1[CH]CCCC1Cl + hydrogen atom, [H] | 4.248
- C-H: CS(=O)(=O)[C]1CCCCC1Cl + hydrogen atom, [H] | 4.124
- C-H: CS(=O)(=O)C1CCCC[C]1Cl + hydrogen atom, [H] | 4.093
- C-Cl: CS(=O)(=O)C1[CH]CCCC1 + chlorine atom, [Cl] | 3.656
- C-S: methyl radical, [CH3] + O=[S](=O)C1CCCCC1Cl | 3.044
- C-S: C[S](=O)=O + ClC1[CH]CCCC1 | 2.989